Geometry and vibrations, computed (gas phase, Å, at the energy minimum)

Cc1ccc2nc(CO[C@@H]3SC[C@@]3(F)C(F)(F)F)[nH]c2c1C(N)=O, C14H13F4N3O2S:

37
C14H13F4N3O2S
C -2.6005 -2.2835 -0.2613
C 0.6348 -1.5806 0.8643
H 2.2581 -1.8917 2.2217
C 4.9520 -0.2223 -1.5407
C -2.3878 0.3433 0.8698
F 4.1901 1.4318 0.0568
H -2.6635 3.5974 1.5880
H -5.0559 1.1385 1.3799
C 3.8236 0.6504 -0.9999
H -5.7405 -0.0126 0.2389
C -1.3836 -1.8296 0.2353
H -4.6500 -1.7709 -0.5271
F 4.1332 2.5154 -2.3973
H 2.4079 -2.7048 0.6494
H -3.7112 2.6421 0.6117
C 2.8490 -0.4853 -0.6251
H -4.9336 1.4150 -0.3639
F 2.8401 0.9551 -3.1288
C -1.3046 -0.5470 0.8006
O 2.8697 -0.6776 0.7496
C -4.8998 0.6526 0.4192
C -3.6144 -0.1355 0.3802
H 5.3574 0.0763 -2.5028
C -3.6883 -1.4320 -0.1670
C 2.0837 -1.7918 1.1525
H 0.3604 0.3962 1.6711
N -0.0004 -0.4178 1.1988
C 3.2332 1.6043 -2.0337
N -0.1462 -2.4521 0.2770
S 3.8470 -1.6847 -1.6043
H -2.6913 -3.2691 -0.6939
H 1.8316 -0.3819 -1.0060
O -1.0461 1.8723 2.0710
C -2.0892 1.6810 1.4554
F 2.1773 2.2416 -1.5321
N -2.9834 2.6908 1.2960
H 5.7412 -0.3328 -0.8035

Frequencies (harmonic, cm-1): 10, 17, 20, 47, 51, 61, 86, 110, 126, 144, 193, 202, 213, 229, 263, 275, 291, 302, 322, 336, 356, 357, 362, 374, 405, 424, 448, 469, 487, 494, 534, 562, 573, 584, 601, 615, 631, 640, 677, 707, 725, 737, 761, 762, 783, 796, 810, 832, 837, 912, 959, 962, 969, 995, 1005, 1012, 1056, 1057, 1073, 1108, 1114, 1123, 1166, 1174, 1197, 1203, 1222, 1230, 1236, 1246, 1277, 1280, 1299, 1319, 1355, 1373, 1381, 1413, 1417, 1419, 1454, 1467, 1486, 1499, 1507, 1514, 1532, 1569, 1625, 1636, 1658, 1721, 3019, 3055, 3067, 3096, 3101, 3121, 3138, 3164, 3183, 3211, 3606, 3616, 3749
Zero-point energy: 168.7 kcal/mol
Entropy at 298.15 K (vibrations below 60 cm^-1 counted as 60): 638.4 J/(mol K)
Rotational constants (GHz): 0.377, 0.129, 0.113

Cc1ccc2nc(NC(F)F)cnc2c1, C10H9F2N3:

24
C10H9F2N3
C -0.2992 0.0888 2.1357
H 2.0248 -1.8657 -1.4698
C 1.2397 -1.0152 -3.9658
H 2.0341 -1.7518 -3.8724
F -2.2986 1.4065 4.7184
C 1.2273 -1.1349 -1.4566
C -1.6474 1.5314 3.5412
H 1.6347 -0.1537 -4.5042
F -0.9506 2.6998 3.6247
H -0.2075 0.2280 4.1775
H -0.7291 0.7623 -3.4465
H -2.3480 1.6103 2.7188
N -0.8239 0.6298 1.0709
C -0.3173 0.2140 -0.1275
H -1.6324 1.4781 -1.2585
H 1.1577 -1.3011 2.9796
N 1.2566 -1.2797 0.9358
C 0.7178 -0.6080 -2.6188
C -0.3272 0.3455 -2.5319
C -0.8363 0.7503 -1.3246
N -0.7968 0.4230 3.3848
C 0.7225 -0.7354 -0.2014
C 0.7538 -0.8775 2.0663
H 0.4453 -1.4450 -4.5758

Frequencies (harmonic, cm-1): 35, 46, 81, 94, 106, 176, 205, 246, 322, 344, 369, 419, 434, 484, 492, 533, 550, 553, 577, 607, 636, 695, 725, 777, 802, 841, 896, 899, 923, 964, 987, 1019, 1034, 1067, 1069, 1127, 1153, 1164, 1188, 1228, 1250, 1296, 1324, 1378, 1379, 1409, 1416, 1423, 1442, 1479, 1493, 1512, 1542, 1558, 1622, 1634, 1674, 3041, 3105, 3134, 3148, 3175, 3183, 3190, 3205, 3617
Zero-point energy: 113.7 kcal/mol
Entropy at 298.15 K (vibrations below 60 cm^-1 counted as 60): 470.2 J/(mol K)
Rotational constants (GHz): 1.785, 0.281, 0.252

Cc1ccc2nc(P(C)C)sc2c1, C10H12NPS:

25
C10H12NPS
S 1.6067 0.1037 -0.6611
C 0.3461 2.2879 0.6141
H -1.4949 4.8696 1.2012
C -0.8809 0.2962 -0.0925
C 0.4637 -1.1726 -1.0478
H 0.2291 -4.8814 -1.4651
N -0.7655 -0.9401 -0.7036
H 3.0081 -3.8693 -1.6448
H -1.0638 -3.6960 -1.2244
C -2.0300 2.0936 0.9914
H -2.9889 0.2859 0.3190
H -2.9432 2.5286 1.3763
H -1.2204 4.1275 2.7709
C -0.8469 4.1855 1.7488
C 0.3120 1.0253 0.0180
C 2.6348 -2.9119 -1.2826
C -0.0058 -3.8938 -1.0696
P 0.9637 -2.6464 -1.9973
H 0.1517 4.6160 1.7767
H 2.6251 -2.9176 -0.1931
H 3.3167 -2.1381 -1.6334
H 1.2735 2.8392 0.6926
C -0.8326 2.8279 1.1041
C -2.0681 0.8444 0.4047
H 0.2099 -3.8640 -0.0024

Frequencies (harmonic, cm-1): 20, 50, 63, 111, 152, 175, 194, 206, 227, 233, 268, 303, 330, 384, 407, 440, 507, 532, 558, 611, 665, 686, 708, 736, 748, 818, 830, 833, 879, 888, 904, 923, 969, 975, 1018, 1023, 1064, 1087, 1147, 1236, 1268, 1300, 1317, 1331, 1338, 1418, 1434, 1463, 1465, 1473, 1479, 1483, 1493, 1503, 1513, 1600, 1651, 3032, 3039, 3040, 3106, 3125, 3126, 3128, 3129, 3148, 3176, 3183, 3208
Zero-point energy: 122.8 kcal/mol
Entropy at 298.15 K (vibrations below 60 cm^-1 counted as 60): 485.9 J/(mol K)
Rotational constants (GHz): 1.795, 0.334, 0.290

Cc1ccc2nc3ccccc3c(C(N)=O)c2c1, C15H12N2O:

30
C15H12N2O
C 2.3494 2.7846 -0.1208
H -1.5831 -2.0830 -0.2219
H 3.0708 -0.7086 -1.6788
O 0.9371 -2.0723 -2.2711
H 0.9938 -2.6168 0.8378
H -2.1085 2.5029 1.6104
C 0.6129 -0.4863 -0.5153
H 4.7672 1.0602 -1.7512
H 4.3062 3.2932 -0.7656
N 0.1826 2.0931 0.5431
C 3.5485 2.5242 -0.7149
C 1.3417 1.7781 -0.0523
H 2.1194 3.7478 0.3112
H -3.7797 -2.6502 0.4409
C 1.6110 0.4906 -0.6135
C 3.8137 1.2449 -1.2776
C -2.0085 1.4992 1.2232
H -4.9040 -1.2919 0.3653
H 1.2228 -3.7635 -0.4468
C -0.7677 1.1550 0.6058
C -1.6967 -1.0892 0.1915
C 0.8655 -1.8579 -1.0772
C -4.0280 -1.6868 0.8805
C -2.8755 -0.7324 0.7795
C -3.0171 0.5898 1.3061
C 2.8758 0.2556 -1.2311
C -0.6068 -0.1700 0.0897
N 1.0206 -2.8288 -0.1411
H -3.9544 0.8650 1.7724
H -4.3089 -1.8465 1.9219

Frequencies (harmonic, cm-1): 36, 61, 94, 103, 122, 137, 181, 190, 194, 244, 287, 299, 368, 379, 382, 439, 459, 490, 501, 523, 558, 583, 601, 605, 641, 675, 702, 742, 755, 776, 804, 811, 837, 863, 876, 883, 889, 974, 981, 993, 998, 1001, 1028, 1042, 1066, 1097, 1142, 1164, 1166, 1210, 1234, 1261, 1292, 1300, 1324, 1381, 1399, 1413, 1419, 1462, 1469, 1491, 1492, 1510, 1524, 1561, 1592, 1605, 1624, 1661, 1684, 1756, 3037, 3100, 3130, 3176, 3179, 3186, 3195, 3207, 3208, 3213, 3598, 3742
Zero-point energy: 147.8 kcal/mol
Entropy at 298.15 K (vibrations below 60 cm^-1 counted as 60): 507.5 J/(mol K)
Rotational constants (GHz): 0.730, 0.344, 0.243